**Conformers, calculated (isolated molecules, atoms numbered as in the SMILES, hydrogens last, from a machine-learned potential, ±0.4 kJ/mol)**

CCc1nsc(C[C@@H](F)c2ccccc2)n1

conformer  shape                                                                     ΔE (kJ/mol)
1          C1-C2-C3-N4 -112°; S5-C6-C7-C8 119°; C6-C7-C8-F9 178°; C7-C8-C10-C11 97°  0.0
2          C1-C2-C3-N4 115°; S5-C6-C7-C8 115°; C6-C7-C8-F9 176°; C7-C8-C10-C11 94°   1.0
3          C1-C2-C3-N4 4°; S5-C6-C7-C8 115°; C6-C7-C8-F9 178°; C7-C8-C10-C11 100°    1.3

CCc1nsc(O)n1

conformer  shape                                ΔE (kJ/mol)
1          C1-C2-C3-N4 115°; S5-C6-O7-H14 180°  0.0
2          C1-C2-C3-N4 116°; S5-C6-O7-H14 0°    14.7

14
CCc1nsc(O)n1 conformer 1, 0.0 kJ/mol
C 0.550 -0.877 1.790
C -0.709 -0.215 1.237
C -0.628 -0.018 -0.240
N -1.445 -0.641 -1.054
S -1.056 -0.203 -2.609
C 0.212 0.811 -2.053
O 0.974 1.510 -2.893
N 0.334 0.818 -0.761
H 0.476 -0.995 2.869
H 0.692 -1.863 1.348
H 1.429 -0.274 1.568
H -0.846 0.761 1.704
H -1.589 -0.817 1.447
H 1.605 2.001 -2.353

14
CCc1nsc(O)n1 conformer 2, 14.7 kJ/mol
C -0.478 1.543 -1.410
C -1.173 0.902 -0.212
C -0.251 0.001 0.540
N 0.093 0.265 1.779
S 1.130 -0.928 2.278
C 1.033 -1.726 0.748
O 1.669 -2.853 0.416
N 0.256 -1.113 -0.085
H -0.092 0.778 -2.080
H -1.174 2.169 -1.965
H 0.355 2.165 -1.085
H -1.544 1.657 0.476
H -2.021 0.307 -0.554
H 2.195 -3.167 1.155

CCc1nsc(S(=O)(=O)CCC[C@@H](O)N(N)CN)n1

conformer  shape                                                                                                                                    ΔE (kJ/mol)
1          C1-C2-C3-N4 -112°; S5-C6-S7-O8 125°; C6-S7-C10-C11 -173°; S7-C10-C11-C12 79°; C10-C11-C12-C13 68°; hydrogen bond N16-H···N18 2.23 Å      0.0
2          C1-C2-C3-N4 115°; S5-C6-S7-O8 17°; C6-S7-C10-C11 -62°; S7-C10-C11-C12 -81°; C10-C11-C12-C13 165°; hydrogen bond N16-H···N18 2.25 Å       1.7
3          C1-C2-C3-N4 -114°; S5-C6-S7-O8 -9°; C6-S7-C10-C11 60°; S7-C10-C11-C12 75°; C10-C11-C12-C13 -178°                                         5.4
4          C1-C2-C3-N4 -116°; S5-C6-S7-O8 -117°; C6-S7-C10-C11 -170°; S7-C10-C11-C12 -72°; C10-C11-C12-C13 -176°; hydrogen bond O14-H···N18 2.03 Å  10.2
5          C1-C2-C3-N4 116°; S5-C6-S7-O8 -2°; C6-S7-C10-C11 61°; S7-C10-C11-C12 -106°; C10-C11-C12-C13 162°; hydrogen bond O14-H···N19 2.11 Å       13.0

CCc1nscc1[C@@H](C)[C@@]1(C(C)(C)CCl)CCC[C@@H](C(C)=O)C1

conformer  shape                                                                                                                                                               ΔE (kJ/mol)
1          C1-C2-C3-N4 95°; C6-C7-C8-C9 -48°; C7-C8-C10-C11 170°; C8-C10-C11-C12 -153°; C10-C11-C14-Cl15 -174°; C8 on C10 equatorial; C11 on C10 axial; C20 on C19 equatorial  0.0
2          C1-C2-C3-N4 95°; C6-C7-C8-C9 -49°; C7-C8-C10-C11 -180°; C8-C10-C11-C12 80°; C10-C11-C14-Cl15 -172°                                                                  5.7
3          C1-C2-C3-N4 -91°; C6-C7-C8-C9 -87°; C7-C8-C10-C11 72°; C8-C10-C11-C12 -50°; C10-C11-C14-Cl15 83°                                                                    7.4
4          C1-C2-C3-N4 100°; C6-C7-C8-C9 -68°; C7-C8-C10-C11 69°; C8-C10-C11-C12 67°; C10-C11-C14-Cl15 -172°                                                                   9.4
5          C1-C2-C3-N4 -64°; C6-C7-C8-C9 -71°; C7-C8-C10-C11 64°; C8-C10-C11-C12 -58°; C10-C11-C14-Cl15 -168°                                                                  11.0